Computed electron affinities of radicals (gas phase, 298.15 K, from a machine-learned potential, ±1.8 kJ/mol)

radical             anion                electron affinity (kJ/mol)
[N-]=[N+]=N[CH]C=O  [N-]=[N+]=N[CH-]C=O  180.6